Calculated proton affinities (gas phase, 298.15 K, ±0.5 kcal/mol):

C=C(O)c1n[nH]cc1O

| ion formed | atom | proton affinity (kcal/mol) |
| --- | --- | --- |
| C=C(O)c1[nH+][nH]cc1O | N | 217.1 |
| C=C([OH2+])c1n[nH]cc1O | O | 191.8 |
| C=C(O)c1n[nH]cc1[OH2+] | O | 187.9 |

CN(C)C(O)C(=O)OCCc1ccccc1

| ion formed | atom | proton affinity (kcal/mol) |
| --- | --- | --- |
| C[NH+](C)C(O)C(=O)OCCc1ccccc1 | N | 230.3 |

COc1ccnnc1

| ion formed | atom | proton affinity (kcal/mol) |
| --- | --- | --- |
| COc1cc[nH+]nc1 | N | 226.8 |
| COc1ccn[nH+]c1 | N | 223.0 |
| C[OH+]c1ccnnc1 | O | 169.9 |

COc1cnc(N(C)C)cn1

| ion formed | atom | proton affinity (kcal/mol) |
| --- | --- | --- |
| COc1c[nH+]c(N(C)C)cn1 | N | 224.1 |
| COc1cnc([NH+](C)C)cn1 | N | 222.9 |
| COc1cnc(N(C)C)c[nH+]1 | N | 222.2 |
| C[OH+]c1cnc(N(C)C)cn1 | O | 191.4 |

OCc1cccc(Br)n1

| ion formed | atom | proton affinity (kcal/mol) |
| --- | --- | --- |
| OCc1cccc(Br)[nH+]1 | N | 222.3 |

C#CC1CC(CC)CCC1S

| ion formed | atom | proton affinity (kcal/mol) |
| --- | --- | --- |
| C#CC1CC(CC)CCC1[SH2+] | S | 197.4 |

CCCC(N)CCO

| ion formed | atom | proton affinity (kcal/mol) |
| --- | --- | --- |
| CCCC([NH3+])CCO | N | 232.9 |

C#CC(C)(N)O

| ion formed | atom | proton affinity (kcal/mol) |
| --- | --- | --- |
| C#CC(C)([NH3+])O | N | 214.3 |

OCC1COC(S)C1

| ion formed | atom | proton affinity (kcal/mol) |
| --- | --- | --- |
| OCC1C[OH+]C(S)C1 | O | 205.8 |
| OCC1COC([SH2+])C1 | S | 203.3 |